Calculated bonds broken and formed (isolated molecules, 298.15 K, bond dissociation enthalpies in kcal/mol, from a machine-learned potential, ±0.6 kcal/mol):

C#CCC(=O)c1cccc(F)c1 + C -> C#CC + CC(=O)c1cccc(F)c1; broken C-C in C#CCC(=O)c1cccc(F)c1 117.7, C-H in C 104.7; formed C-C in C#CC 126.2, C-H in CC(=O)c1cccc(F)c1 96.7; ΔH 222.4 - 222.9 = -0.5 kcal/mol

c1ccc(-c2cc(C3CC3)ccn2)cc1 + ClCl -> Cl + ClC1CC1c1ccnc(-c2ccccc2)c1; broken H-C in c1ccc(-c2cc(C3CC3)ccn2)cc1 108.5, Cl-Cl in ClCl 57.8; formed H-Cl in Cl 103.0, C-Cl in ClC1CC1c1ccnc(-c2ccccc2)c1 89.9; ΔH 166.3 - 192.9 = -26.6 kcal/mol